Calculated electron affinities of radicals (gas phase, 298.15 K, ±0.02 eV):

radical: anion, electron affinity (eV)
- [C]#CCCc1cccc(-c2ccccc2)c1: [C-]#CCCc1cccc(-c2ccccc2)c1, 3.220
- [C]#CCCc1cccc(C=O)c1: [C-]#CCCc1cccc(C=O)c1, 3.258
- [C]#CCCc1cccc(C#N)c1: [C-]#CCCc1cccc(C#N)c1, 3.336